## Conformers of CO[C@H]1CS[C@@H](C(N)=O)S[C@@H]1NC(=O)c1cccc(S)c1 (calculated, isolated molecules, atoms numbered as in the SMILES, hydrogens last, machine-learned potential, ±0.004 eV)

conformer	shape	relative energy (eV)
1	C1-O2-C3-C4 -61°; S5-C6-C7-N8 -108°; C6-C7-N8-H29 175°; S10-C11-N12-C13 123°; C11-N12-C13-O14 -4°; O2 on C3 equatorial; C7 on C6 axial; N12 on C11 equatorial	0.000
2	C1-O2-C3-C4 153°; S5-C6-C7-N8 57°; C6-C7-N8-H29 -179°; S10-C11-N12-C13 151°; C11-N12-C13-O14 9°; O2 on C3 axial; C7 on C6 equatorial; N12 on C11 axial	0.026
3	C1-O2-C3-C4 135°; S5-C6-C7-N8 -49°; C6-C7-N8-H29 20°; S10-C11-N12-C13 137°; C11-N12-C13-O14 149°; O2 on C3 equatorial; C7 on C6 axial; N12 on C11 equatorial	0.033
4	C1-O2-C3-C4 80°; S5-C6-C7-N8 172°; C6-C7-N8-H29 -20°; S10-C11-N12-C13 72°; C11-N12-C13-O14 -156°; O2 on C3 equatorial; C7 on C6 axial; N12 on C11 equatorial	0.074